**Conformers (computed, isolated molecules, atoms numbered as in the SMILES, hydrogens last, ±0.1 kcal/mol)**

**CCc1cocc1Cc1ccccc1**

conformer	shape	energy above the lowest (kcal/mol)
1	C1-C2-C3-C4 113°; C6-C7-C8-C9 125°; C7-C8-C9-C10 -48°	0.00
2	C1-C2-C3-C4 86°; C6-C7-C8-C9 -118°; C7-C8-C9-C10 -124°	0.04
3	C1-C2-C3-C4 -106°; C6-C7-C8-C9 -5°; C7-C8-C9-C10 93°	0.75

**O=C(Cc1ccccc1)NO**

conformer	shape	energy above the lowest (kcal/mol)
1	O1-C2-C3-C4 -171°; C2-C3-C4-C5 86°; O1-C2-N10-O11 10°; C2-N10-O11-H20 -5°; hydrogen bond O11-H···O1 1.94 Å	0.00
2	O1-C2-C3-C4 82°; C2-C3-C4-C5 -60°; O1-C2-N10-O11 -12°; C2-N10-O11-H20 4°; hydrogen bond O11-H···O1 1.95 Å	1.10
3	O1-C2-C3-C4 -114°; C2-C3-C4-C5 59°; O1-C2-N10-O11 -159°; C2-N10-O11-H20 -107°	2.51
4	O1-C2-C3-C4 -85°; C2-C3-C4-C5 -109°; O1-C2-N10-O11 157°; C2-N10-O11-H20 122°	3.85

**COC(=O)NS(=O)(=O)c1nnsn1**

conformer	shape	energy above the lowest (kcal/mol)
1	C1-O2-C3-O4 -1°; O2-C3-N5-S6 -174°; C3-N5-S6-O7 -61°; N5-S6-C9-N10 37°	0.00
2	C1-O2-C3-O4 -2°; O2-C3-N5-S6 3°; C3-N5-S6-O7 172°; N5-S6-C9-N10 28°	0.72
3	C1-O2-C3-O4 -3°; O2-C3-N5-S6 2°; C3-N5-S6-O7 -52°; N5-S6-C9-N10 -157°	1.23
4	C1-O2-C3-O4 0°; O2-C3-N5-S6 -166°; C3-N5-S6-O7 -65°; N5-S6-C9-N10 160°	7.32

17
COC(=O)NS(=O)(=O)c1nnsn1 conformer 1, 0.00 kcal/mol
C 2.13 0.48 2.22
O 1.12 -0.46 1.83
C 0.17 0.05 1.05
O 0.09 1.20 0.69
N -0.72 -0.95 0.69
S -1.94 -0.68 -0.38
O -2.81 0.33 0.11
O -2.39 -1.97 -0.74
C -1.07 0.00 -1.77
N 0.17 -0.47 -2.08
N 0.63 0.12 -3.14
S -0.49 1.21 -3.67
N -1.60 0.93 -2.53
H 1.67 1.31 2.75
H 2.65 0.86 1.34
H 2.80 -0.07 2.86
H -0.43 -1.91 0.77

17
COC(=O)NS(=O)(=O)c1nnsn1 conformer 2, 0.72 kcal/mol
C -2.19 0.97 -1.05
O -1.25 0.24 -0.24
C -0.98 0.81 0.92
O -1.41 1.85 1.33
N -0.08 0.03 1.66
S 0.65 -1.36 1.20
O 1.59 -1.62 2.22
O -0.31 -2.31 0.78
C 1.56 -0.86 -0.25
N 1.99 0.42 -0.38
N 2.68 0.56 -1.48
S 2.75 -0.90 -2.25
N 1.88 -1.74 -1.18
H -2.34 0.36 -1.93
H -3.12 1.10 -0.50
H -1.78 1.94 -1.31
H 0.35 0.50 2.44

17
COC(=O)NS(=O)(=O)c1nnsn1 conformer 3, 1.23 kcal/mol
C -0.44 2.58 0.43
O 0.07 1.23 0.44
C 1.15 1.06 -0.31
O 1.69 1.87 -1.00
N 1.62 -0.25 -0.20
S 0.97 -1.49 0.65
O 0.74 -1.11 1.99
O 1.76 -2.62 0.30
C -0.62 -1.69 -0.12
N -1.63 -2.29 0.58
N -2.69 -2.38 -0.16
S -2.38 -1.74 -1.65
N -0.84 -1.32 -1.36
H 0.32 3.26 0.80
H -1.30 2.56 1.08
H -0.72 2.85 -0.58
H 2.32 -0.52 -0.88

17
COC(=O)NS(=O)(=O)c1nnsn1 conformer 4, 7.32 kcal/mol
C 3.10 0.48 1.77
O 1.71 0.22 1.49
C 1.40 0.33 0.20
O 2.14 0.60 -0.70
N 0.03 0.09 0.06
S -0.60 -0.19 -1.45
O -0.46 0.98 -2.24
O -0.22 -1.47 -1.93
C -2.30 -0.33 -0.93
N -3.28 -0.15 -1.86
N -4.45 -0.36 -1.33
S -4.26 -0.76 0.27
N -2.65 -0.67 0.29
H 3.35 1.50 1.49
H 3.72 -0.21 1.21
H 3.21 0.33 2.83
H -0.43 -0.39 0.82